## Conformers (computed, gas phase, atoms numbered as in the SMILES, hydrogens last, machine-learned potential, ±0.4 kJ/mol)

### CC[C@]12CCS[C@H](NCc3c[nH]cn3)[C@H]1O2

conformer: shape | ΔE (kJ/mol)
- 1: C1-C2-C3-C4 -70°; S6-C7-N8-C9 -59°; C7-N8-C9-C10 -89°; N8-C9-C10-C11 -31° | 0.00
- 2: C1-C2-C3-C4 -180°; S6-C7-N8-C9 64°; C7-N8-C9-C10 -174°; N8-C9-C10-C11 -123° | 0.18
- 3: C1-C2-C3-C4 72°; S6-C7-N8-C9 -56°; C7-N8-C9-C10 93°; N8-C9-C10-C11 -135° | 4.47
- 4: C1-C2-C3-C4 70°; S6-C7-N8-C9 155°; C7-N8-C9-C10 -65°; N8-C9-C10-C11 118° | 4.57
- 5: C1-C2-C3-C4 67°; S6-C7-N8-C9 -72°; C7-N8-C9-C10 -159°; N8-C9-C10-C11 -122° | 5.42

### CC[C@]12CCS[C@@H](NCc3c[nH]cn3)[C@H]1O2

- 1: C1-C2-C3-C4 -178°; S6-C7-N8-C9 -51°; C7-N8-C9-C10 86°; N8-C9-C10-C11 -143° | 0.00
- 2: C1-C2-C3-C4 -179°; S6-C7-N8-C9 -178°; C7-N8-C9-C10 53°; N8-C9-C10-C11 -122° | 3.87
- 3: C1-C2-C3-C4 67°; S6-C7-N8-C9 -177°; C7-N8-C9-C10 62°; N8-C9-C10-C11 81° | 4.97
- 4: C1-C2-C3-C4 -179°; S6-C7-N8-C9 -81°; C7-N8-C9-C10 177°; N8-C9-C10-C11 -19° | 7.51
- 5: C1-C2-C3-C4 -177°; S6-C7-N8-C9 62°; C7-N8-C9-C10 -169°; N8-C9-C10-C11 -127° | 9.05

### CC[C@]12CCS[C@@H](NCc3c[nH]cn3)[C@@H]1O2

- 1: C1-C2-C3-C4 -77°; S6-C7-N8-C9 -66°; C7-N8-C9-C10 -168°; N8-C9-C10-C11 19° | 0.00
- 2: C1-C2-C3-C4 -77°; S6-C7-N8-C9 -63°; C7-N8-C9-C10 -58°; N8-C9-C10-C11 104° | 2.05
- 3: C1-C2-C3-C4 -165°; S6-C7-N8-C9 -73°; C7-N8-C9-C10 -77°; N8-C9-C10-C11 -19° | 2.67
- 4: C1-C2-C3-C4 -80°; S6-C7-N8-C9 -61°; C7-N8-C9-C10 175°; N8-C9-C10-C11 125° | 3.46
- 5: C1-C2-C3-C4 -78°; S6-C7-N8-C9 75°; C7-N8-C9-C10 -63°; N8-C9-C10-C11 -80° | 9.32

### CC[C@]12CCc3[nH]ncc3[C@H]1[C@H](C(F)F)[C@H](C(C)C)S2

- 1: C1-C2-C3-C4 -57°; C11-C12-C13-F14 -55°; C12-C16-C17-C18 172° | 0.00
- 2: C1-C2-C3-C4 -177°; C11-C12-C13-F14 -56°; C12-C16-C17-C18 171° | 5.37
- 3: C1-C2-C3-C4 -56°; C11-C12-C13-F14 -40°; C12-C16-C17-C18 -65° | 7.60
- 4: C1-C2-C3-C4 -56°; C11-C12-C13-F14 168°; C12-C16-C17-C18 67° | 9.54
- 5: C1-C2-C3-C4 -179°; C11-C12-C13-F14 64°; C12-C16-C17-C18 175° | 11.36

### CC[C@]12CCc3[nH]ncc3[C@H]1[C@@H](C(F)F)[C@@H](C(C)C)S2

- 1: C1-C2-C3-C4 -55°; C11-C12-C13-F14 -159°; C12-C16-C17-C18 173° | 0.00
- 2: C1-C2-C3-C4 -173°; C11-C12-C13-F14 -159°; C12-C16-C17-C18 173° | 3.80
- 3: C1-C2-C3-C4 -53°; C11-C12-C13-F14 -66°; C12-C16-C17-C18 -61° | 8.32
- 4: C1-C2-C3-C4 -172°; C11-C12-C13-F14 47°; C12-C16-C17-C18 179° | 11.50
- 5: C1-C2-C3-C4 -54°; C11-C12-C13-F14 81°; C12-C16-C17-C18 -59° | 13.23

### CC[C@]12CCc3[nH]ncc3[C@@H]1[C@H](C(F)F)[C@@H](C(C)C)S2

- 1: C1-C2-C3-C4 -54°; C11-C12-C13-F14 94°; C12-C16-C17-C18 -64° | 0.00
- 2: C1-C2-C3-C4 -52°; C11-C12-C13-F14 -165°; C12-C16-C17-C18 61° | 0.51
- 3: C1-C2-C3-C4 -53°; C11-C12-C13-F14 93°; C12-C16-C17-C18 -70° | 2.17
- 4: C1-C2-C3-C4 -53°; C11-C12-C13-F14 -40°; C12-C16-C17-C18 -171° | 10.62